Acidities (computed, gas phase, 298.15 K, ±3 kJ/mol)

**CC(C)c1cccc(S(=O)(=O)NCN)c1**

ion formed: atom | deprotonation enthalpy (kJ/mol)
CC(C)c1cccc(S(=O)(=O)[N-]CN)c1: N | 1427.0

**C=CC(=O)CF**

C=CC(=O)[CH-]F: C | 1498.8

**CN(c1cccc(S)c1)c1ccc2c(S(C)(=O)=O)nccc2c1**

CN(c1cccc([S-])c1)c1ccc2c(S(C)(=O)=O)nccc2c1: S | 1380.5
[CH2-]S(=O)(=O)c1nccc2cc(N(C)c3cccc(S)c3)ccc12: C | 1516.4

**CS(=O)(=O)N1CCC(C=O)C1**

CS(=O)(=O)N1CC[C-](C=O)C1: C | 1459.2
[CH2-]S(=O)(=O)N1CCC(C=O)C1: C | 1522.2

**CC(=O)Oc1cccc(OCC(C)(C)C)c1**

[CH2-]C(=O)Oc1cccc(OCC(C)(C)C)c1: C | 1508.6